Isomers of C9H7ClO (calculated, isolated molecules, 298.15 K, machine-learned potential, ±0.2 kcal/mol)

{"isomer": "O=C/C=C/c1ccc(Cl)cc1", "delta_h_relative_to_the_lowest_isomer_listed_kcal_per_mol": 0.0}
{"isomer": "O=C/C=C\\c1ccc(Cl)cc1", "delta_h_relative_to_the_lowest_isomer_listed_kcal_per_mol": 5.6}